**Heats of reaction, computed (gas phase, 298.15 K, from a machine-learned potential, ±0.6 kcal/mol)**

reaction	reaction enthalpy (kcal/mol)
Cc1csc(O)n1 + ClCl = Cc1nc(O)sc1Cl + Cl	-25.0
Cc1csc(O)n1 + ClCl = Oc1nc(CCl)cs1 + Cl	-25.8